Computed heats of reaction (isolated molecules, 298.15 K, from a machine-learned potential, ±0.8 kcal/mol):

reaction	heat of reaction (kcal/mol)	Gibbs energy of reaction (kcal/mol)
CC(C)c1ccc2c(S(C)=O)c[nH]c2c1 + water, O -> CSc1c[nH]c2cc(C(C)C)ccc12 + hydrogen peroxide, OO	50.3	48.5
CSc1c[nH]c2c(Cl)c(C(F)(F)F)ccc12 + hydrogen chloride, Cl -> CSc1c[nH]c2cc(C(F)(F)F)ccc12 + chlorine, ClCl	26.9	26.2
CSc1c[nH]c2cc(CCl)ccc12 + hydrogen chloride, Cl -> CSc1c[nH]c2cc(C)ccc12 + chlorine, ClCl	27.6	26.6
CCCc1ccc2c(SC)c[nH]c2c1 -> CSc1c[nH]c2cc(C3CC3)ccc12 + hydrogen, [H][H]	35.8	28.1